Enthalpies of homolysis (computed, isolated molecules, 298.15 K, ±0.019 eV)

CC(=NO)C1CC1:

bond	radicals formed	enthalpy of homolysis (eV)
N-O	CC(=[N])C1CC1 + [OH] (hydroxyl radical)	2.716
O-H	CC(=N[O])C1CC1 + [H] (hydrogen atom)	3.704
C-H	[CH2]C(=NO)C1CC1 + [H] (hydrogen atom)	3.904
C-C	[CH3] (methyl radical) + ON=[C]C1CC1	4.198
C-H	CC(=NO)[C]1CC1 + [H] (hydrogen atom)	4.223
C-C	C[C]=NO + [CH]1CC1	4.588
C-H	CC(=NO)C1[CH]C1 + [H] (hydrogen atom)	4.710

CC(=NO)C1CCC1:

bond	radicals formed	enthalpy of homolysis (eV)
N-O	CC(=[N])C1CCC1 + [OH] (hydroxyl radical)	2.704
O-H	CC(=N[O])C1CCC1 + [H] (hydrogen atom)	3.685
C-H	CC(=NO)[C]1CCC1 + [H] (hydrogen atom)	3.715
C-H	[CH2]C(=NO)C1CCC1 + [H] (hydrogen atom)	3.877
C-C	[CH3] (methyl radical) + ON=[C]C1CCC1	4.184
C-C	C[C]=NO + [CH]1CCC1	4.212
C-H	CC(=NO)C1C[CH]C1 + [H] (hydrogen atom)	4.333
C-H	CC(=NO)C1[CH]CC1 + [H] (hydrogen atom)	4.348

CC(=NO)P(C)C:

bond	radicals formed	enthalpy of homolysis (eV)
N-O	CC(=[N])P(C)C + [OH] (hydroxyl radical)	2.551
C-P	C[P]C(C)=NO + [CH3] (methyl radical)	3.055
C-P	C[C]=NO + C[P]C	3.380
O-H	CC(=N[O])P(C)C + [H] (hydrogen atom)	3.608
C-H	[CH2]C(=NO)P(C)C + [H] (hydrogen atom)	3.906
C-C	[CH3] (methyl radical) + CP(C)[C]=NO	3.960
C-H	[CH2]P(C)C(C)=NO + [H] (hydrogen atom)	4.243